Bond strengths, computed (gas phase, 298.15 K, machine-learned potential, ±0.4 kcal/mol):

NC(CS)CS

bond: radicals formed | bond dissociation enthalpy (kcal/mol)
- C-N: amino radical, [NH2] + SC[CH]CS | 85.4
- C-C: N[CH]CS + [CH2]S | 76.0
- C-S: [CH2]C(N)CS + sulfanyl radical, [SH] | 75.5
- N-H: [NH]C(CS)CS + hydrogen atom, [H] | 100.8
- C-H: N[C](CS)CS + hydrogen atom, [H] | 88.7
- C-H: NC([CH]S)CS + hydrogen atom, [H] | 92.3
- S-H: NC(C[S])CS + hydrogen atom, [H] | 86.9

CSCC(=O)C(=O)CN

- C-S: methyl radical, [CH3] + NCC(=O)C(=O)C[S] | 75.6
- C-S: C[S] + [CH2]C(=O)C(=O)CN | 66.5
- C-C: [CH2]SC + NCC(=O)[C]=O | 76.7
- C-C: CSC[C]=O + NC[C]=O | 73.9
- C-C: CSCC(=O)[C]=O + [CH2]N | 76.9
- C-N: [CH2]C(=O)C(=O)CSC + amino radical, [NH2] | 79.2
- C-H: [CH2]SCC(=O)C(=O)CN + hydrogen atom, [H] | 94.9
- C-H: CS[CH]C(=O)C(=O)CN + hydrogen atom, [H] | 81.9
- C-H: CSCC(=O)C(=O)[CH]N + hydrogen atom, [H] | 71.8
- N-H: CSCC(=O)C(=O)C[NH] + hydrogen atom, [H] | 100.8